Isomers (calculated, gas phase, 298.15 K)

C10H13N3O2S2 (±0.3 kcal/mol)

isomer,ΔH relative to the lowest isomer listed (kcal/mol)
COC(=O)/C=C\[C@H]1c2snnc2S[C@H]1N(C)C,2.0
COC(=O)/C=C/[C@H]1c2snnc2S[C@H]1N(C)C,1.3
COC(=O)/C=C/[C@H]1c2snnc2S[C@@H]1N(C)C,0.2
COC(=O)/C=C\[C@H]1c2snnc2S[C@@H]1N(C)C,0.0

C8H7F3 (±0.5 kcal/mol)

isomer,ΔH relative to the lowest isomer listed (kcal/mol)
C#C/C(=C\C(F)(F)F)C1CC1,78.0
C#CC/C=C/C=C/C(F)(F)F,66.5
C=C(/C=C/C#CC)C(F)(F)F,62.1
C=C(C#CC)/C=C/C(F)(F)F,60.6
CC#C/C=C\C=C\C(F)(F)F,59.7
FC(F)(F)[C@@H]1[C@H]2C=CC=C[C@H]21,35.1
FC(F)(F)C1C=CC=CC=C1,30.2
Cc1cccc(C(F)(F)F)c1,0.0

C6H9NO5S (±0.6 kcal/mol)

isomer,ΔH relative to the lowest isomer listed (kcal/mol)
C=CO[C@H](/C=C/S(C)(=O)=O)[N+](=O)[O-],123.5
CS(=O)(=O)CC(=O)/C=C/C[N+](=O)[O-],99.1
COC(=O)[C@](O)(C#N)CS(C)(=O)=O,30.8
COC(=O)[C@H]1C(=O)N[C@@H]1S(C)(=O)=O,28.5
CS(=O)(=O)C(=O)CCC(=O)C(N)=O,18.2
CS(=O)(=O)[C@](O)(C#N)CCC(=O)O,17.7
CS(=O)(=O)[C@H]1C[C@H](C(N)=O)OC1=O,1.5
CS(=O)(=O)[C@H]1C[C@H](C(N)=O)C(=O)O1,0.0